Calculated bond lengths and angles (gas phase, atoms numbered as in the SMILES, hydrogens last)

**O=C1CC[C@H](CO)C[C@H]1CO**

bond: length (Å)
O1=C2: 1.216
C2-C3: 1.508
C3-C4: 1.535
C4-C5: 1.529
C5-C6: 1.519
C6-O7: 1.421
C5-C8: 1.528
C8-C9: 1.536
C9-C10: 1.522
C10-O11: 1.414
C9-C2: 1.515

angle: value (degrees)
O1-C2-C3: 122.0
O1-C2-C9: 122.4
C3-C2-C9: 115.5
C2-C3-C4: 110.5
C3-C4-C5: 112.7
C4-C5-C6: 111.2
C4-C5-C8: 110.4
C6-C5-C8: 112.6
C5-C6-O7: 108.1
C5-C8-C9: 113.1
C8-C9-C10: 112.5
C8-C9-C2: 109.4
C10-C9-C2: 111.5
C9-C10-O11: 112.5

**O=C1CC[C@H](CO)C[C@H]1Cc1ccccc1**

bond: length (Å)
O1=C2: 1.212
C2-C3: 1.509
C3-C4: 1.533
C4-C5: 1.528
C5-C6: 1.519
C6-O7: 1.421
C5-C8: 1.529
C8-C9: 1.538
C9-C10: 1.527
C10-C11: 1.504
C11:C12: 1.394
C12:C13: 1.392
C13:C14: 1.390
C14:C15: 1.392
C15:C16: 1.390
C9-C2: 1.519
C16:C11: 1.396

angle: value (degrees)
O1-C2-C3: 122.6
O1-C2-C9: 122.4
C3-C2-C9: 115.0
C2-C3-C4: 110.2
C3-C4-C5: 112.1
C4-C5-C6: 112.6
C4-C5-C8: 110.5
C6-C5-C8: 111.2
C5-C6-O7: 108.0
C5-C8-C9: 113.6
C8-C9-C10: 112.5
C8-C9-C2: 109.1
C10-C9-C2: 111.7
C9-C10-C11: 112.2

**O=C1CC[C@H](CO)C[C@H]1Cl**

bond: length (Å)
O1=C2: 1.209
C2-C3: 1.506
C3-C4: 1.533
C4-C5: 1.527
C5-C6: 1.516
C6-O7: 1.422
C5-C8: 1.527
C8-C9: 1.520
C9-Cl10: 1.800
C9-C2: 1.523

angle: value (degrees)
O1-C2-C3: 124.0
O1-C2-C9: 120.6
C3-C2-C9: 115.4
C2-C3-C4: 110.1
C3-C4-C5: 111.6
C4-C5-C6: 111.7
C4-C5-C8: 110.3
C6-C5-C8: 110.8
C5-C6-O7: 108.5
C5-C8-C9: 112.5
C8-C9-Cl10: 110.6
C8-C9-C2: 111.1
Cl10-C9-C2: 107.8

**O=C1CC[C@H](CO)C[C@H]1O**

bond: length (Å)
O1=C2: 1.214
C2-C3: 1.502
C3-C4: 1.535
C4-C5: 1.530
C5-C6: 1.519
C6-O7: 1.421
C5-C8: 1.530
C8-C9: 1.531
C9-O10: 1.400
C9-C2: 1.516

angle: value (degrees)
O1-C2-C3: 124.2
O1-C2-C9: 120.0
C3-C2-C9: 115.8
C2-C3-C4: 109.9
C3-C4-C5: 112.4
C4-C5-C6: 112.5
C4-C5-C8: 110.4
C6-C5-C8: 111.6
C5-C6-O7: 107.9
C5-C8-C9: 113.0
C8-C9-O10: 110.8
C8-C9-C2: 109.3
O10-C9-C2: 110.8

**O=C1CC[C@H](CO)C[C@@H]1O**

bond: length (Å)
O1=C2: 1.214
C2-C3: 1.503
C3-C4: 1.533
C4-C5: 1.526
C5-C6: 1.514
C6-O7: 1.421
C5-C8: 1.526
C8-C9: 1.527
C9-O10: 1.399
C9-C2: 1.517

angle: value (degrees)
O1-C2-C3: 124.2
O1-C2-C9: 120.0
C3-C2-C9: 115.8
C2-C3-C4: 110.2
C3-C4-C5: 111.3
C4-C5-C6: 111.6
C4-C5-C8: 110.2
C6-C5-C8: 110.3
C5-C6-O7: 108.2
C5-C8-C9: 111.3
C8-C9-O10: 111.4
C8-C9-C2: 109.2
O10-C9-C2: 110.8

**O=C1CC[C@H](CO)C[C@@H]1S**

bond: length (Å)
O1=C2: 1.210
C2-C3: 1.509
C3-C4: 1.531
C4-C5: 1.524
C5-C6: 1.514
C6-O7: 1.420
C5-C8: 1.526
C8-C9: 1.535
C9-S10: 1.809
C9-C2: 1.524

angle: value (degrees)
O1-C2-C3: 122.7
O1-C2-C9: 123.6
C3-C2-C9: 113.7
C2-C3-C4: 110.8
C3-C4-C5: 111.2
C4-C5-C6: 111.6
C4-C5-C8: 110.2
C6-C5-C8: 110.0
C5-C6-O7: 108.3
C5-C8-C9: 111.8
C8-C9-S10: 111.9
C8-C9-C2: 109.0
S10-C9-C2: 113.1